## Calculated conformers (gas phase, atoms numbered as in the SMILES, hydrogens last, from a machine-learned potential, ±0.1 kcal/mol)

### CC[C@H]1CN[C@H]([C@H](O)O/C=C\[C@@H]2COC[C@@H]2C(C)C)C1

conformer: shape | energy above the lowest (kcal/mol)
- 1: C1-C2-C3-C4 176°; N5-C6-C7-O8 58°; C6-C7-O8-H32 -35°; C6-C7-O9-C10 -175°; C7-O9-C10-C11 -156°; hydrogen bond N5-H···O14 2.15 Å; hydrogen bond O8-H···N5 2.27 Å | 0.00
- 2: C1-C2-C3-C4 176°; N5-C6-C7-O8 179°; C6-C7-O8-H32 -178°; C6-C7-O9-C10 -93°; C7-O9-C10-C11 167° | 0.20
- 3: C1-C2-C3-C4 179°; N5-C6-C7-O8 -49°; C6-C7-O8-H32 34°; C6-C7-O9-C10 -77°; C7-O9-C10-C11 151°; hydrogen bond O8-H···N5 2.11 Å | 0.23
- 4: C1-C2-C3-C4 176°; N5-C6-C7-O8 179°; C6-C7-O8-H32 158°; C6-C7-O9-C10 -172°; C7-O9-C10-C11 111° | 1.28
- 5: C1-C2-C3-C4 176°; N5-C6-C7-O8 -58°; C6-C7-O8-H32 -59°; C6-C7-O9-C10 -172°; C7-O9-C10-C11 -172° | 1.55

### CC[C@H]1CN[C@H]([C@@H](O)O/C=C/[C@@H]2COC[C@@H]2C(C)C)C1

- 1: C1-C2-C3-C4 63°; N5-C6-C7-O8 -48°; C6-C7-O8-H32 39°; C6-C7-O9-C10 175°; C7-O9-C10-C11 175°; hydrogen bond O8-H···N5 2.10 Å | 0.00
- 2: C1-C2-C3-C4 -62°; N5-C6-C7-O8 -48°; C6-C7-O8-H32 34°; C6-C7-O9-C10 168°; C7-O9-C10-C11 10°; hydrogen bond O8-H···N5 2.10 Å | 2.81
- 3: C1-C2-C3-C4 -65°; N5-C6-C7-O8 -48°; C6-C7-O8-H32 34°; C6-C7-O9-C10 171°; C7-O9-C10-C11 5°; hydrogen bond O8-H···N5 2.09 Å | 4.33
- 4: C1-C2-C3-C4 71°; N5-C6-C7-O8 177°; C6-C7-O8-H32 180°; C6-C7-O9-C10 166°; C7-O9-C10-C11 0° | 4.39
- 5: C1-C2-C3-C4 176°; N5-C6-C7-O8 55°; C6-C7-O8-H32 56°; C6-C7-O9-C10 172°; C7-O9-C10-C11 -163° | 4.43

### CC[C@H]1CN[C@@H]([C@H](O)O/C=C/[C@H]2COC[C@@H]2C(C)C)C1

- 1: C1-C2-C3-C4 63°; N5-C6-C7-O8 44°; C6-C7-O8-H32 -37°; C6-C7-O9-C10 179°; C7-O9-C10-C11 171°; hydrogen bond O8-H···N5 2.05 Å | 0.00
- 2: C1-C2-C3-C4 63°; N5-C6-C7-O8 44°; C6-C7-O8-H32 -37°; C6-C7-O9-C10 -179°; C7-O9-C10-C11 168°; hydrogen bond O8-H···N5 2.06 Å | 1.57
- 3: C1-C2-C3-C4 179°; N5-C6-C7-O8 44°; C6-C7-O8-H32 -37°; C6-C7-O9-C10 -169°; C7-O9-C10-C11 -6°; hydrogen bond O8-H···N5 2.06 Å | 1.70
- 4: C1-C2-C3-C4 177°; N5-C6-C7-O8 50°; C6-C7-O8-H32 -37°; C6-C7-O9-C10 -176°; C7-O9-C10-C11 178°; hydrogen bond O8-H···N5 2.13 Å | 2.11
- 5: C1-C2-C3-C4 178°; N5-C6-C7-O8 36°; C6-C7-O8-H32 -28°; C6-C7-O9-C10 64°; C7-O9-C10-C11 -135°; hydrogen bond O8-H···N5 1.97 Å | 4.07

### COC(=O)[SiH2]OCOc1ccccc1

- 1: C1-O2-C3-O4 -1°; O2-C3-Si5-O6 172°; C3-Si5-O6-C7 -50°; Si5-O6-C7-O8 -40°; O6-C7-O8-C9 -76° | 0.00
- 2: C1-O2-C3-O4 4°; O2-C3-Si5-O6 36°; C3-Si5-O6-C7 77°; Si5-O6-C7-O8 -53°; O6-C7-O8-C9 -79° | 0.02
- 3: C1-O2-C3-O4 -4°; O2-C3-Si5-O6 -107°; C3-Si5-O6-C7 85°; Si5-O6-C7-O8 -38°; O6-C7-O8-C9 -80° | 0.26
- 4: C1-O2-C3-O4 -1°; O2-C3-Si5-O6 -8°; C3-Si5-O6-C7 -51°; Si5-O6-C7-O8 -36°; O6-C7-O8-C9 -77° | 0.40
- 5: C1-O2-C3-O4 0°; O2-C3-Si5-O6 -174°; C3-Si5-O6-C7 -65°; Si5-O6-C7-O8 178°; O6-C7-O8-C9 -75° | 1.80

### CC(C)[C@H](Cl)CC(F)F

- 1: C1-C2-C4-Cl5 -63°; C2-C4-C6-C7 -169°; C4-C6-C7-F8 61° | 0.00
- 2: C1-C2-C4-Cl5 68°; C2-C4-C6-C7 -170°; C4-C6-C7-F8 61° | 0.38
- 3: C1-C2-C4-Cl5 -61°; C2-C4-C6-C7 -57°; C4-C6-C7-F8 -173° | 1.47
- 4: C1-C2-C4-Cl5 65°; C2-C4-C6-C7 -64°; C4-C6-C7-F8 76° | 2.23
- 5: C1-C2-C4-Cl5 64°; C2-C4-C6-C7 -164°; C4-C6-C7-F8 164° | 3.06

### C=CN1CCN(C(=O)OC)CC1

- 1: C1-C2-N3-C4 142°; C5-N6-C7-O8 -10°; N6-C7-O9-C10 178° | 0.00
- 2: C1-C2-N3-C4 142°; C5-N6-C7-O8 169°; N6-C7-O9-C10 -177° | 0.05
- 3: C1-C2-N3-C4 -8°; C5-N6-C7-O8 -166°; N6-C7-O9-C10 178° | 0.11
- 4: C1-C2-N3-C4 8°; C5-N6-C7-O8 -11°; N6-C7-O9-C10 178° | 0.17
- 5: C1-C2-N3-C4 -12°; C5-N6-C7-O8 10°; N6-C7-O9-C10 -178° | 1.48